Reaction thermochemistry, calculated (isolated molecules, 298.15 K, ±0.04 eV):

reaction	heat of reaction (eV)
C=CC=C(N)C(=O)c1ccncc1 + nitric acid, O[N+](=O)[O-] = C=CC=C(N)C(=O)c1ccncc1[N+](=O)[O-] + water, O	-1.123
C=CC=C(N)C(=O)c1ccncc1 + methylamine, CN = C=CC=C(N)C(=NC)c1ccncc1 + water, O	-0.167